Calculated bonds broken and formed (isolated molecules, 298.15 K, bond dissociation enthalpies in kcal/mol, ±0.5 kcal/mol)

CCCC(O)C(O)C1CO1 + O -> OC1CO1 + CCCC(O)CO
Broken: C-C in CCCC(O)C(O)C1CO1 93.5, O-H in O 118.6
Formed: C-O in OC1CO1 105.5, C-H in CCCC(O)CO 94.5
ΔH = 212.1 - 200.0 = 12.1 kcal/mol

CC(F)C#N + OO -> CO + N#CC(O)F
Broken: C-C in CC(F)C#N 86.0, O-O in OO 50.1
Formed: C-O in CO 91.8, C-O in N#CC(O)F 93.7
ΔH = 136.1 - 185.5 = -49.4 kcal/mol